## Reaction enthalpies from bond strengths (calculated, isolated molecules, 298.15 K, bond dissociation enthalpies in kJ/mol, ±2 kJ/mol)

CC(C)(C)CC(=O)OCC1CC1 + O -> CC(C)(C)CC(=O)OCO + C1CC1; broken C-C in CC(C)(C)CC(=O)OCC1CC1 415.0, O-H in O 496.4; formed C-O in CC(C)(C)CC(=O)OCO 421.0, C-H in C1CC1 454.7; ΔH 911.4 - 875.7 = 35.7 kJ/mol

CC(C)(C)CC(=O)OCC=O + CCl -> CCC(=O)OCC=O + CC(C)(C)Cl; broken C-C in CC(C)(C)CC(=O)OCC=O 350.7, C-Cl in CCl 349.7; formed C-C in CCC(=O)OCC=O 363.7, C-Cl in CC(C)(C)Cl 357.3; ΔH 700.4 - 721.0 = -20.6 kJ/mol